**Calculated electron affinities of radicals (isolated molecules, 298.15 K, ±3 kJ/mol)**

| radical | anion | electron affinity (kJ/mol) |
| --- | --- | --- |
| COC(=O)CC(=O)[N]c1cccc(OC)c1 | COC(=O)CC(=O)[N-]c1cccc(OC)c1 | 281 |
| COC(=O)[CH]C(=O)Nc1cccc(OC)c1 | COC(=O)[CH-]C(=O)Nc1cccc(OC)c1 | 291 |